# Electron affinities of radicals, computed (gas phase, 298.15 K, ±0.018 eV)

radical,anion,electron affinity (eV)
[CH2]C(=O)C(=C)C,C=C(C)C([CH2-])=O,1.913